Reaction enthalpies from bond strengths (computed, gas phase, 298.15 K, bond dissociation enthalpies in kJ/mol, machine-learned potential, ±2 kJ/mol):

CS(=O)(=O)CNC(=O)CC(=O)O + chloromethane, CCl -> COC(=O)CC(=O)NCS(C)(=O)=O + hydrogen chloride, Cl; broken O-H in CS(=O)(=O)CNC(=O)CC(=O)O 467.4, C-Cl in chloromethane, CCl 349.7; formed O-C in COC(=O)CC(=O)NCS(C)(=O)=O 381.2, H-Cl in hydrogen chloride, Cl 431.1; ΔH 817.1 - 812.3 = 4.8 kJ/mol

CC(Br)c1ccc(C#N)cc1 + ammonia, N -> NBr + CCc1ccc(C#N)cc1; broken Br-C in CC(Br)c1ccc(C#N)cc1 238.6, N-H in ammonia, N 448.6; formed Br-N in NBr 217.8, C-H in CCc1ccc(C#N)cc1 362.7; ΔH 687.2 - 580.5 = 106.7 kJ/mol

CC(=O)NCOC(=O)C(N)C(C)C + chlorine, ClCl -> hydrogen chloride, Cl + CC(=O)NCOC(=O)C(N)C(C)(C)Cl; broken H-C in CC(=O)NCOC(=O)C(N)C(C)C 410.9, Cl-Cl in chlorine, ClCl 242.0; formed H-Cl in hydrogen chloride, Cl 431.1, C-Cl in CC(=O)NCOC(=O)C(N)C(C)(C)Cl 350.9; ΔH 652.9 - 782.0 = -129.1 kJ/mol

NCCC(N)CBr + hydrogen fluoride, F -> NC(CF)CBr + methylamine, CN; broken C-C in NCCC(N)CBr 345.1, F-H in hydrogen fluoride, F 570.3; formed C-F in NC(CF)CBr 473.3, C-H in methylamine, CN 387.8; ΔH 915.4 - 861.1 = 54.3 kJ/mol